Heats of reaction (computed, gas phase, 298.15 K, ±3 kJ/mol):

reaction: type; heat of reaction (kJ/mol); Gibbs energy of reaction (kJ/mol); log10 K
C=Cc1cc(CO)on1 ⇌ C=Cc1cc(C=O)on1 + [H][H]: loss of hydrogen from the alcohol; 73; 40; -6.9
C=Cc1cc(CO)on1 + ClCl ⇌ C=Cc1noc(CO)c1Cl + Cl: chlorination of the aromatic ring; -104; -101; 17.7
C=Cc1cc(CO)on1 + C=CC=C ⇌ OCc1cc(C2CC=CCC2)no1: Diels-Alder reaction with 1,3-butadiene; -161; -99; 17.4
C=Cc1cc(CO)on1 + Cl ⇌ OCc1cc(CCCl)no1: addition of hydrogen chloride to the C=C bond; -56; -11; 1.9
C=Cc1cc(CO)on1 + Br ⇌ CC(Br)c1cc(CO)on1: addition of hydrogen bromide to the C=C bond; -68; -23; 4.0
C=Cc1cc(CO)on1 + BrBr ⇌ OCc1cc(C(Br)CBr)no1: addition of bromine to the C=C bond; -105; -57; 10.0
C=Cc1cc(CO)on1 + O[N+](=O)[O-] ⇌ C=Cc1noc(CO)c1[N+](=O)[O-] + O: nitration of the aromatic ring with nitric acid; -106; -97; 16.9
C=Cc1cc(CO)on1 + ClCl ⇌ C=Cc1cc(C(O)Cl)on1 + Cl: chlorination of a saturated carbon; -130; -125; 21.9
C=Cc1cc(Cl)on1 + [H][H] ⇌ CCc1cc(Cl)on1: hydrogenation of the C=C bond; -122; -87; 15.3
C=Cc1cc(Cl)on1 + C=CC=C ⇌ Clc1cc(C2CC=CCC2)no1: Diels-Alder reaction with 1,3-butadiene; -161; -100; 17.6
C=Cc1cc(Cl)on1 + O[N+](=O)[O-] ⇌ C=Cc1noc(Cl)c1[N+](=O)[O-] + O: nitration of the aromatic ring with nitric acid; -83; -78; 13.7
C=Cc1cc(Cl)on1 + BrBr ⇌ Clc1cc(C(Br)CBr)no1: addition of bromine to the C=C bond; -103; -56; 9.7
C=Cc1cc(Cl)on1 + Cl ⇌ CC(Cl)c1cc(Cl)on1: addition of hydrogen chloride to the C=C bond; -56; -12; 2.2
C=Cc1cc(Cl)on1 + O ⇌ OCCc1cc(Cl)on1: addition of water to the C=C bond; -37; 11; -2.0
C=Cc1cc(Cl)on1 + Br ⇌ Clc1cc(CCBr)no1: addition of hydrogen bromide to the C=C bond; -62; -18; 3.1
C=Cc1cc(F)on1 + Br ⇌ Fc1cc(CCBr)no1: addition of hydrogen bromide to the C=C bond; -62; -18; 3.1
C=Cc1cc(F)on1 + Br ⇌ CC(Br)c1cc(F)on1: addition of hydrogen bromide to the C=C bond; -65; -21; 3.7
C=Cc1cc(F)on1 + C ⇌ C=C + Cc1cc(F)on1: exchange of groups with methane; 24; 19; -3.3
C=Cc1cc(F)on1 + Cl ⇌ Fc1cc(CCCl)no1: addition of hydrogen chloride to the C=C bond; -54; -10; 1.7
C=Cc1cc(F)on1 + O[N+](=O)[O-] ⇌ C=Cc1noc(F)c1[N+](=O)[O-] + O: nitration of the aromatic ring with nitric acid; -81; -77; 13.5
C=Cc1cc(F)on1 + O ⇌ CC(O)c1cc(F)on1: addition of water to the C=C bond; -40; 5; -1.0
C=Cc1cc(F)on1 + ClCl ⇌ C=Cc1noc(F)c1Cl + Cl: chlorination of the aromatic ring; -93; -92; 16.0
C=Cc1cc(F)on1 + Cl ⇌ CC(Cl)c1cc(F)on1: addition of hydrogen chloride to the C=C bond; -56; -12; 2.1
C=Cc1cc(O)no1 + O ⇌ CC(O)c1cc(O)no1: addition of water to the C=C bond; -35; 11; -2.0
C=Cc1cc(O)no1 + [H][H] ⇌ CCc1cc(O)no1: hydrogenation of the C=C bond; -121; -86; 15.0
C=Cc1cc(O)no1 + O ⇌ OCCc1cc(O)no1: addition of water to the C=C bond; -31; 15; -2.6
C=Cc1cc(O)no1 + O[N+](=O)[O-] ⇌ C=Cc1onc(O)c1[N+](=O)[O-] + O: nitration of the aromatic ring with nitric acid; -109; -102; 17.8
C=Cc1cc(O)no1 + Br ⇌ CC(Br)c1cc(O)no1: addition of hydrogen bromide to the C=C bond; -60; -16; 2.7
C=Cc1cc(O)no1 + C ⇌ C=C + Cc1cc(O)no1: exchange of groups with methane; 25; 20; -3.4
C=Cc1cc(O)no1 + BrBr ⇌ Oc1cc(C(Br)CBr)on1: addition of bromine to the C=C bond; -99; -53; 9.3
C=Cc1cc(O)no1 + C=CC=C ⇌ Oc1cc(C2CC=CCC2)on1: Diels-Alder reaction with 1,3-butadiene; -159; -97; 17.0
C=Cc1cc(OC)on1 + C=CC=C ⇌ COc1cc(C2CC=CCC2)no1: Diels-Alder reaction with 1,3-butadiene; -160; -99; 17.3
C=Cc1cc(OC)on1 + [H][H] ⇌ CCc1cc(OC)on1: hydrogenation of the C=C bond; -120; -86; 15.0
C=Cc1cc(OC)on1 + ClCl ⇌ C=Cc1noc(OC)c1Cl + Cl: chlorination of the aromatic ring; -97; -96; 16.9
C=Cc1cc(OC)on1 + Cl ⇌ COc1cc(CCCl)no1: addition of hydrogen chloride to the C=C bond; -54; -10; 1.7
C=Cc1cc(OC)on1 + O ⇌ COc1cc(C(C)O)no1: addition of water to the C=C bond; -40; 5; -1.0
C=Cc1cc(OC)on1 + BrBr ⇌ COc1cc(C(Br)CBr)no1: addition of bromine to the C=C bond; -105; -57; 10.1
C=Cc1cc(OC)on1 + Br ⇌ COc1cc(CCBr)no1: addition of hydrogen bromide to the C=C bond; -63; -18; 3.1
C=Cc1cc(OC)on1 + Cl ⇌ COc1cc(C(C)Cl)no1: addition of hydrogen chloride to the C=C bond; -57; -13; 2.3
CC(=O)c1cc(N)on1 + ClCl ⇌ Nc1cc(C(=O)CCl)no1 + Cl: chlorination of a saturated carbon; -99; -96; 16.9
CC(=O)c1cc(N)on1 + C#N ⇌ CC(O)(C#N)c1cc(N)on1: addition of hydrogen cyanide to the carbonyl group; -34; 14; -2.5
CC(=O)c1cc(N)on1 + ClCl ⇌ CC(=O)c1noc(N)c1Cl + Cl: chlorination of the aromatic ring; -98; -96; 16.7
CC(=O)c1cc(N)on1 + CO ⇌ COC(C)(O)c1cc(N)on1: addition of methanol to the carbonyl group; -34; 23; -4.0
CC(=O)c1cc(N)on1 + NO ⇌ CC(=NO)c1cc(N)on1 + O: oxime formation; -51; -44; 7.6
CC(=O)c1cc(N)on1 + O[N+](=O)[O-] ⇌ CC(=O)c1noc(N)c1[N+](=O)[O-] + O: nitration of the aromatic ring with nitric acid; -107; -100; 17.6
CC(=O)c1cc(N)on1 + O ⇌ CC(O)(O)c1cc(N)on1: hydration of the carbonyl group; -14; 36; -6.3
CC(=O)c1cc(N)on1 + CN ⇌ CN=C(C)c1cc(N)on1 + O: imine formation with methylamine; -10; -5; 0.8
CC(C)c1cc(N)no1 + ClCl ⇌ CC(C)(Cl)c1cc(N)no1 + Cl: chlorination of a saturated carbon; -128; -124; 21.6
CC(C)c1cc(N)no1 + C ⇌ CCC + Cc1cc(N)no1: exchange of groups with methane; 15; 7; -1.2
CC(C)c1cc(N)no1 + C ⇌ CC + CCc1cc(N)no1: exchange of groups with methane; 17; 12; -2.1
CC(C)c1cc(N)no1 + ClCl ⇌ CC(CCl)c1cc(N)no1 + Cl: chlorination of a saturated carbon; -117; -115; 20.2
CC(C)c1cc(N)no1 + O[N+](=O)[O-] ⇌ CC(C)c1onc(N)c1[N+](=O)[O-] + O: nitration of the aromatic ring with nitric acid; -123; -115; 20.1
CC(C)c1cc(N)no1 + ClCl ⇌ CC(C)c1onc(N)c1Cl + Cl: chlorination of the aromatic ring; -111; -109; 19.2
CC(C)c1cc(O)on1 + ClCl ⇌ CC(C)c1noc(O)c1Cl + Cl: chlorination of the aromatic ring; -102; -99; 17.3
CC(C)c1cc(O)on1 + ClCl ⇌ CC(CCl)c1cc(O)on1 + Cl: chlorination of a saturated carbon; -116; -114; 20.0
CC(C)c1cc(O)on1 + O[N+](=O)[O-] ⇌ CC(C)c1noc(O)c1[N+](=O)[O-] + O: nitration of the aromatic ring with nitric acid; -131; -121; 21.2
CC(C)c1cc(O)on1 + C ⇌ CC + CCc1cc(O)on1: exchange of groups with methane; 18; 13; -2.2
CC(C)c1cc(O)on1 + ClCl ⇌ CC(C)(Cl)c1cc(O)on1 + Cl: chlorination of a saturated carbon; -128; -123; 21.6